## Bond dissociation enthalpies (computed, gas phase, 298.15 K, ±1.9 kJ/mol)

### N#CCC=CCC#N

bond,radicals formed,bond dissociation enthalpy (kJ/mol)
C-H,N#CC[C]=CCC#N + [H] (hydrogen atom),468
C-C,[C]#N + [CH2]C=CCC#N,444
C-C,[CH2]C#N + [CH]=CCC#N,399
C-H,N#C[CH]C=CCC#N + [H] (hydrogen atom),344

### N#CCC=CCC(N)=O

bond,radicals formed,bond dissociation enthalpy (kJ/mol)
N-H,N#CCC=CCC([NH])=O + [H] (hydrogen atom),473
C-H,N#CC[C]=CCC(N)=O + [H] (hydrogen atom),459
C-H,N#CCC=[C]CC(N)=O + [H] (hydrogen atom),457
C-C,[C]#N + [CH2]C=CCC(N)=O,442
C-N,N#CCC=CC[C]=O + [NH2] (amino radical),417
C-C,[CH]=CCC#N + [CH2]C(N)=O,414
C-C,[CH2]C#N + [CH]=CCC(N)=O,396
C-H,N#CCC=C[CH]C(N)=O + [H] (hydrogen atom),348
C-H,N#C[CH]C=CCC(N)=O + [H] (hydrogen atom),339
C-C,[CH2]C=CCC#N + N[C]=O,306

### N#CCC=CCC1CC1

bond,radicals formed,bond dissociation enthalpy (kJ/mol)
C-H,N#CC[C]=CCC1CC1 + [H] (hydrogen atom),463
C-H,N#CCC=[C]CC1CC1 + [H] (hydrogen atom),456
C-H,N#CCC=CCC1[CH]C1 + [H] (hydrogen atom),456
C-H,N#CCC=CC[C]1CC1 + [H] (hydrogen atom),445
C-C,[C]#N + [CH2]C=CCC1CC1,444
C-C,[CH]=CCC#N + [CH2]C1CC1,417
C-C,[CH2]C#N + [CH]=CCC1CC1,395
C-C,[CH2]C=CCC#N + [CH]1CC1,354
C-H,N#CCC=C[CH]C1CC1 + [H] (hydrogen atom),352
C-H,N#C[CH]C=CCC1CC1 + [H] (hydrogen atom),339

### N#CCC=CCCO

bond,radicals formed,bond dissociation enthalpy (kJ/mol)
C-H,N#CC[C]=CCCO + [H] (hydrogen atom),463
C-H,N#CCC=[C]CCO + [H] (hydrogen atom),458
C-C,[C]#N + [CH2]C=CCCO,444
O-H,N#CCC=CCC[O] + [H] (hydrogen atom),443
C-C,[CH]=CCC#N + [CH2]CO,432
C-H,N#CCC=CC[CH]O + [H] (hydrogen atom),400
C-O,[CH2]CC=CCC#N + [OH] (hydroxyl radical),399
C-C,[CH2]C#N + [CH]=CCCO,394
C-H,N#CCC=C[CH]CO + [H] (hydrogen atom),367
C-H,N#C[CH]C=CCCO + [H] (hydrogen atom),343
C-C,[CH2]C=CCC#N + [CH2]O,307

### N#CCC=CCF

bond,radicals formed,bond dissociation enthalpy (kJ/mol)
C-H,N#CCC=[C]CF + [H] (hydrogen atom),468
C-H,N#CC[C]=CCF + [H] (hydrogen atom),467
C-C,[C]#N + [CH2]C=CCF,444
C-C,[CH]=CCC#N + [CH2]F,434
C-F,[CH2]C=CCC#N + [F] (fluorine atom),410
C-C,[CH2]C#N + [CH]=CCF,397
C-H,N#CCC=C[CH]F + [H] (hydrogen atom),360
C-H,N#C[CH]C=CCF + [H] (hydrogen atom),342

### N#CCC=CCc1ccccc1

bond,radicals formed,bond dissociation enthalpy (kJ/mol)
C-H,N#CCC=CCc1cc[c]cc1 + [H] (hydrogen atom),473
C-H,N#CCC=CCc1[c]cccc1 + [H] (hydrogen atom),472
C-H,N#CCC=CCc1c[c]ccc1 + [H] (hydrogen atom),471
C-H,N#CC[C]=CCc1ccccc1 + [H] (hydrogen atom),466
C-H,N#CCC=[C]Cc1ccccc1 + [H] (hydrogen atom),457
C-C,[C]#N + [CH2]C=CCc1ccccc1,446
C-C,[CH2]C#N + [CH]=CCc1ccccc1,398
C-C,[CH]=CCC#N + [CH2]c1ccccc1 (benzyl radical),379
C-C,[CH2]C=CCC#N + [c]1ccccc1 (phenyl radical),373
C-H,N#CCC=C[CH]c1ccccc1 + [H] (hydrogen atom),345
C-H,N#C[CH]C=CCc1ccccc1 + [H] (hydrogen atom),340

### N#CCC=C[N+](=O)[O-]

bond,radicals formed,bond dissociation enthalpy (kJ/mol)
C-H,N#CCC=[C][N+](=O)[O-] + [H] (hydrogen atom),496
C-H,N#CC[C]=C[N+](=O)[O-] + [H] (hydrogen atom),471
C-C,[C]#N + [CH2]C=C[N+](=O)[O-],428
C-C,[CH2]C#N + [CH]=C[N+](=O)[O-],398
C-H,N#C[CH]C=C[N+](=O)[O-] + [H] (hydrogen atom),343
C-N,[CH]=CCC#N + O=[N+][O-],296

### N#CCCC=CBr

bond,radicals formed,bond dissociation enthalpy (kJ/mol)
C-C,[C]#N + [CH2]CC=CBr,507
C-H,N#CCCC=[C]Br + [H] (hydrogen atom),457
C-H,N#CCC[C]=CBr + [H] (hydrogen atom),450
C-C,[CH2]CC#N + [CH]=CBr,424
C-H,N#C[CH]CC=CBr + [H] (hydrogen atom),392
C-H,N#CC[CH]C=CBr + [H] (hydrogen atom),364
C-Br,[CH]=CCCC#N + [Br] (bromine atom),336
C-C,[CH2]C#N + [CH2]C=CBr,282